Bond lengths and angles of C=C[C@@H]1[C@H](NO)[C@@H](C(C)=O)[C@H]2C[C@@H](NC)[C@H](C(=O)OC)[C@H]12 (computed, isolated molecules, atoms numbered as in the SMILES, hydrogens last)

bond: length (Å)
- C1=C2: 1.334
- C2-C3: 1.498
- C3-C4: 1.559
- C4-N5: 1.452
- N5-O6: 1.438
- C4-C7: 1.557
- C7-C8: 1.515
- C8-C9: 1.506
- C8=O10: 1.214
- C7-C11: 1.546
- C11-C12: 1.521
- C12-C13: 1.545
- C13-N14: 1.447
- N14-C15: 1.454
- C13-C16: 1.578
- C16-C17: 1.504
- C17=O18: 1.208
- C17-O19: 1.342
- O19-C20: 1.431
- C16-C21: 1.536
- C21-C3: 1.530
- C21-C11: 1.521

angle: value (degrees)
- C1-C2-C3: 123.2
- C2-C3-C4: 113.9
- C2-C3-C21: 115.0
- C4-C3-C21: 98.3
- C3-C4-N5: 113.5
- C3-C4-C7: 107.7
- N5-C4-C7: 116.6
- C4-N5-O6: 109.8
- C4-C7-C8: 112.6
- C4-C7-C11: 104.0
- C8-C7-C11: 109.9
- C7-C8-C9: 116.1
- C7-C8-O10: 122.2
- C9-C8-O10: 121.7